Conformers (calculated, isolated molecules, atoms numbered as in the SMILES, hydrogens last, from a machine-learned potential, ±0.1 kcal/mol)

COc1cc(COCCO)n(C#Cc2nnno2)n1

conformer: shape, ΔE (kcal/mol)
1: C1-O2-C3-C4 179°; C4-C5-C6-O7 -119°; C5-C6-O7-C8 -160°; C6-O7-C8-C9 176°; O7-C8-C9-O10 -64°; hydrogen bond O10-H···N15 2.11 Å, 0.00
2: C1-O2-C3-C4 179°; C4-C5-C6-O7 -111°; C5-C6-O7-C8 -174°; C6-O7-C8-C9 84°; O7-C8-C9-O10 72°; hydrogen bond O10-H···N15 2.01 Å, 0.11
3: C1-O2-C3-C4 -179°; C4-C5-C6-O7 118°; C5-C6-O7-C8 160°; C6-O7-C8-C9 178°; O7-C8-C9-O10 -62°, 0.40
4: C1-O2-C3-C4 -180°; C4-C5-C6-O7 10°; C5-C6-O7-C8 78°; C6-O7-C8-C9 -170°; O7-C8-C9-O10 60°, 1.63

COc1cc(Cc2ccccc2OC(F)(F)F)cc(F)n1

1: C1-O2-C3-C4 -179°; C4-C5-C6-C7 128°; C5-C6-C7-C8 108°; C11-C12-O13-C14 -60°; C12-O13-C14-F15 -166°, 0.00
2: C1-O2-C3-C4 178°; C4-C5-C6-C7 -54°; C5-C6-C7-C8 108°; C11-C12-O13-C14 -58°; C12-O13-C14-F15 -166°, 0.24
3: C1-O2-C3-C4 179°; C4-C5-C6-C7 -143°; C5-C6-C7-C8 -107°; C11-C12-O13-C14 -79°; C12-O13-C14-F15 -176°, 0.31
4: C1-O2-C3-C4 179°; C4-C5-C6-C7 -125°; C5-C6-C7-C8 -107°; C11-C12-O13-C14 -79°; C12-O13-C14-F15 -55°, 0.32
5: C1-O2-C3-C4 -179°; C4-C5-C6-C7 53°; C5-C6-C7-C8 -108°; C11-C12-O13-C14 -78°; C12-O13-C14-F15 -55°, 0.49